Computed conformers (isolated molecules, atoms numbered as in the SMILES, hydrogens last, ±0.1 kcal/mol)

C=CC[C@@H](O)[C@H](O)CS(C)(=O)=O:

conformer  shape                                                                                                                                                          ΔE (kcal/mol)
1          C1-C2-C3-C4 -106°; C2-C3-C4-O5 64°; C3-C4-O5-H19 -45°; C3-C4-C6-O7 64°; C4-C6-O7-H21 -180°; hydrogen bond O7-H···O12 2.02 Å                                    0.00
2          C1-C2-C3-C4 124°; C2-C3-C4-O5 61°; C3-C4-O5-H19 71°; C3-C4-C6-O7 -64°; C4-C6-O7-H21 -170°; hydrogen bond O7-H···O11 1.93 Å                                     0.84
3          C1-C2-C3-C4 -125°; C2-C3-C4-O5 -68°; C3-C4-O5-H19 168°; C3-C4-C6-O7 -175°; C4-C6-O7-H21 -76°; hydrogen bond O5-H···O7 2.23 Å; hydrogen bond O7-H···O11 1.99 Å  0.90
4          C1-C2-C3-C4 131°; C2-C3-C4-O5 160°; C3-C4-O5-H19 166°; C3-C4-C6-O7 -170°; C4-C6-O7-H21 -179°; hydrogen bond O5-H···O7 2.08 Å; hydrogen bond O7-H···O11 1.96 Å  1.22
5          C1-C2-C3-C4 123°; C2-C3-C4-O5 61°; C3-C4-O5-H19 167°; C3-C4-C6-O7 -170°; C4-C6-O7-H21 -177°; hydrogen bond O5-H···O7 2.10 Å; hydrogen bond O7-H···O11 1.96 Å   1.24

C=CC[C@@H](O)[C@H](O)Cc1ccc(Cl)cc1:

conformer  shape                                                                                                                        ΔE (kcal/mol)
1          C1-C2-C3-C4 -106°; C2-C3-C4-O5 59°; C3-C4-O5-H22 -38°; C3-C4-C6-O7 -64°; C4-C6-O7-H24 -46°; hydrogen bond O7-H···O5 2.20 Å   0.00
2          C1-C2-C3-C4 101°; C2-C3-C4-O5 -63°; C3-C4-O5-H22 45°; C3-C4-C6-O7 -177°; C4-C6-O7-H24 39°; hydrogen bond O7-H···O5 2.15 Å    0.03
3          C1-C2-C3-C4 124°; C2-C3-C4-O5 59°; C3-C4-O5-H22 169°; C3-C4-C6-O7 -173°; C4-C6-O7-H24 175°; hydrogen bond O5-H···O7 2.14 Å   0.14
4          C1-C2-C3-C4 124°; C2-C3-C4-O5 61°; C3-C4-O5-H22 74°; C3-C4-C6-O7 -67°; C4-C6-O7-H24 -172°; hydrogen bond O5-H···O7 2.23 Å    0.22
5          C1-C2-C3-C4 131°; C2-C3-C4-O5 155°; C3-C4-O5-H22 167°; C3-C4-C6-O7 -173°; C4-C6-O7-H24 176°; hydrogen bond O5-H···O7 2.11 Å  0.87

C=CC[C@@H](O)[C@@H](O)Cc1ccc(N)cc1:

conformer  shape                                                                                                                      ΔE (kcal/mol)
1          C1-C2-C3-C4 122°; C2-C3-C4-O5 67°; C3-C4-O5-H22 175°; C3-C4-C6-O7 -179°; C4-C6-O7-H24 170°                                 0.00
2          C1-C2-C3-C4 124°; C2-C3-C4-O5 58°; C3-C4-O5-H22 79°; C3-C4-C6-O7 -64°; C4-C6-O7-H24 -176°; hydrogen bond O5-H···O7 2.22 Å  0.96
3          C1-C2-C3-C4 125°; C2-C3-C4-O5 174°; C3-C4-O5-H22 63°; C3-C4-C6-O7 -179°; C4-C6-O7-H24 37°; hydrogen bond O7-H···O5 2.17 Å  1.12
4          C1-C2-C3-C4 -123°; C2-C3-C4-O5 57°; C3-C4-O5-H22 74°; C3-C4-C6-O7 -63°; C4-C6-O7-H24 -176°                                 1.80
5          C1-C2-C3-C4 110°; C2-C3-C4-O5 62°; C3-C4-O5-H22 -56°; C3-C4-C6-O7 61°; C4-C6-O7-H24 76°                                    1.81

C=CC[C@@H](O)[C@H](O)Cc1ccc(N)cc1:

conformer  shape                                                                                                                         ΔE (kcal/mol)
1          C1-C2-C3-C4 -126°; C2-C3-C4-O5 -68°; C3-C4-O5-H22 168°; C3-C4-C6-O7 -177°; C4-C6-O7-H24 180°; hydrogen bond O5-H···O7 2.16 Å  0.00
2          C1-C2-C3-C4 120°; C2-C3-C4-O5 58°; C3-C4-O5-H22 169°; C3-C4-C6-O7 -174°; C4-C6-O7-H24 -178°; hydrogen bond O5-H···O7 2.15 Å   0.86
3          C1-C2-C3-C4 123°; C2-C3-C4-O5 60°; C3-C4-O5-H22 77°; C3-C4-C6-O7 -67°; C4-C6-O7-H24 -167°; hydrogen bond O5-H···O7 2.21 Å     0.95
4          C1-C2-C3-C4 -121°; C2-C3-C4-O5 60°; C3-C4-O5-H22 72°; C3-C4-C6-O7 -66°; C4-C6-O7-H24 -168°                                    1.62
5          C1-C2-C3-C4 118°; C2-C3-C4-O5 169°; C3-C4-O5-H22 75°; C3-C4-C6-O7 -66°; C4-C6-O7-H24 -169°; hydrogen bond O5-H···O7 2.23 Å    1.75

C=CC[C@@H](O)[C@@H](O)Cc1cccs1:

conformer  shape                                                                                                                        ΔE (kcal/mol)
1          C1-C2-C3-C4 125°; C2-C3-C4-O5 180°; C3-C4-O5-H20 174°; C3-C4-C6-O7 -178°; C4-C6-O7-H22 169°; hydrogen bond O5-H···O7 2.21 Å  0.00
2          C1-C2-C3-C4 -106°; C2-C3-C4-O5 60°; C3-C4-O5-H20 -42°; C3-C4-C6-O7 -62°; C4-C6-O7-H22 -48°; hydrogen bond O7-H···O5 2.22 Å   0.28
3          C1-C2-C3-C4 -106°; C2-C3-C4-O5 61°; C3-C4-O5-H20 -42°; C3-C4-C6-O7 60°; C4-C6-O7-H22 174°                                    0.59
4          C1-C2-C3-C4 102°; C2-C3-C4-O5 -63°; C3-C4-O5-H20 42°; C3-C4-C6-O7 50°; C4-C6-O7-H22 175°                                     1.04
5          C1-C2-C3-C4 125°; C2-C3-C4-O5 64°; C3-C4-O5-H20 60°; C3-C4-C6-O7 -177°; C4-C6-O7-H22 34°; hydrogen bond O7-H···O5 2.16 Å     1.66

C=CC[C@@H](O)[C@H](O)Cc1cccs1:

conformer  shape                                                                                                                         ΔE (kcal/mol)
1          C1-C2-C3-C4 -104°; C2-C3-C4-O5 62°; C3-C4-O5-H20 -52°; C3-C4-C6-O7 -176°; C4-C6-O7-H22 42°; hydrogen bond O7-H···O5 2.15 Å    0.00
2          C1-C2-C3-C4 -126°; C2-C3-C4-O5 -69°; C3-C4-O5-H20 169°; C3-C4-C6-O7 -177°; C4-C6-O7-H22 176°; hydrogen bond O5-H···O7 2.17 Å  0.31
3          C1-C2-C3-C4 116°; C2-C3-C4-O5 168°; C3-C4-O5-H20 77°; C3-C4-C6-O7 -68°; C4-C6-O7-H22 -171°; hydrogen bond O5-H···O7 2.20 Å    0.75
4          C1-C2-C3-C4 -108°; C2-C3-C4-O5 65°; C3-C4-O5-H20 -46°; C3-C4-C6-O7 64°; C4-C6-O7-H22 177°                                     1.29
5          C1-C2-C3-C4 106°; C2-C3-C4-O5 57°; C3-C4-O5-H20 -77°; C3-C4-C6-O7 -176°; C4-C6-O7-H22 42°; hydrogen bond O7-H···O5 2.13 Å     1.45